## Bonds broken and formed (computed, gas phase, 298.15 K, bond dissociation enthalpies in kJ/mol, ±2 kJ/mol)

CC(=S)OCC(C)(C)C + hydrogen chloride (Cl) → CC(=S)OCC(C)(C)CCl + hydrogen ([H][H]); broken C-H in CC(=S)OCC(C)(C)C 429, Cl-H in hydrogen chloride (Cl) 431; formed C-Cl in CC(=S)OCC(C)(C)CCl 360, H-H in hydrogen ([H][H]) 435; ΔH 860 - 795 = 65 kJ/mol

CC(=S)OCC(N)=O + chlorine (ClCl) → NC(=O)Cl + CC(=S)OCCl; broken C-C in CC(=S)OCC(N)=O 358, Cl-Cl in chlorine (ClCl) 242; formed C-Cl in NC(=O)Cl 353, C-Cl in CC(=S)OCCl 342; ΔH 600 - 695 = -95 kJ/mol

CC(=S)OCC1CO1 + chlorine (ClCl) → CC(=S)OCCl + chlorooxirane (ClC1CO1); broken C-C in CC(=S)OCC1CO1 397, Cl-Cl in chlorine (ClCl) 242; formed C-Cl in CC(=S)OCCl 342, C-Cl in chlorooxirane (ClC1CO1) 373; ΔH 639 - 715 = -76 kJ/mol